## Conformers, calculated (isolated molecules, atoms numbered as in the SMILES, hydrogens last, from a machine-learned potential, ±0.4 kJ/mol)

### N[C@H](C(=O)NCC(F)(F)F)c1ccc(F)cc1

conformer	shape	energy above the lowest (kJ/mol)
1	H18-N1-C2-C3 -76°; N1-C2-C3-O4 159°; C2-C3-N5-C6 -170°; C3-N5-C6-C7 103°; N5-C6-C7-F8 179°	0.00
2	H18-N1-C2-C3 -77°; N1-C2-C3-O4 159°; C2-C3-N5-C6 -172°; C3-N5-C6-C7 109°; N5-C6-C7-F8 -61°	0.04
3	H18-N1-C2-C3 -158°; N1-C2-C3-O4 35°; C2-C3-N5-C6 179°; C3-N5-C6-C7 -104°; N5-C6-C7-F8 -60°	4.32
4	H18-N1-C2-C3 -156°; N1-C2-C3-O4 -171°; C2-C3-N5-C6 -179°; C3-N5-C6-C7 107°; N5-C6-C7-F8 180°; hydrogen bond N5-H···N1 2.11 Å	4.59
5	H18-N1-C2-C3 -156°; N1-C2-C3-O4 -168°; C2-C3-N5-C6 172°; C3-N5-C6-C7 -103°; N5-C6-C7-F8 -60°	6.41

### N[C@H](C(=O)NCC(F)F)C(F)F

conformer	shape	energy above the lowest (kJ/mol)
1	H13-N1-C2-C3 83°; N1-C2-C3-O4 -169°; C2-C3-N5-C6 177°; C3-N5-C6-C7 -81°; N5-C6-C7-F8 180°	0.00
2	H13-N1-C2-C3 -159°; N1-C2-C3-O4 -168°; C2-C3-N5-C6 175°; C3-N5-C6-C7 -111°; N5-C6-C7-F8 -59°	4.19
3	H13-N1-C2-C3 83°; N1-C2-C3-O4 -167°; C2-C3-N5-C6 -177°; C3-N5-C6-C7 112°; N5-C6-C7-F8 59°	4.58
4	H13-N1-C2-C3 -150°; N1-C2-C3-O4 21°; C2-C3-N5-C6 -176°; C3-N5-C6-C7 77°; N5-C6-C7-F8 62°; hydrogen bond N1-H···O4 2.13 Å	13.73

### N[C@H](C(=O)NCC(F)F)c1ccco1

conformer	shape	energy above the lowest (kJ/mol)
1	H15-N1-C2-C3 -160°; N1-C2-C3-O4 -167°; C2-C3-N5-C6 180°; C3-N5-C6-C7 79°; N5-C6-C7-F8 64°	0.00
2	H15-N1-C2-C3 -31°; N1-C2-C3-O4 24°; C2-C3-N5-C6 -179°; C3-N5-C6-C7 -81°; N5-C6-C7-F8 179°	0.68
3	H15-N1-C2-C3 -77°; N1-C2-C3-O4 160°; C2-C3-N5-C6 -171°; C3-N5-C6-C7 80°; N5-C6-C7-F8 65°	1.93
4	H15-N1-C2-C3 163°; N1-C2-C3-O4 158°; C2-C3-N5-C6 -176°; C3-N5-C6-C7 -82°; N5-C6-C7-F8 -63°	2.45
5	H15-N1-C2-C3 -36°; N1-C2-C3-O4 20°; C2-C3-N5-C6 179°; C3-N5-C6-C7 -80°; N5-C6-C7-F8 -63°	2.72

### N[C@H](C(=O)NCC1CC1)C1CC1

conformer	shape	energy above the lowest (kJ/mol)
1	H13-N1-C2-C3 -77°; N1-C2-C3-O4 159°; C2-C3-N5-C6 -178°; C3-N5-C6-C7 -162°; N5-C6-C7-C8 81°	0.00
2	H13-N1-C2-C3 -86°; N1-C2-C3-O4 160°; C2-C3-N5-C6 179°; C3-N5-C6-C7 -96°; N5-C6-C7-C8 77°; hydrogen bond N5-H···N1 2.14 Å	1.08
3	H13-N1-C2-C3 -67°; N1-C2-C3-O4 164°; C2-C3-N5-C6 -169°; C3-N5-C6-C7 82°; N5-C6-C7-C8 83°	3.03
4	H13-N1-C2-C3 82°; N1-C2-C3-O4 -173°; C2-C3-N5-C6 174°; C3-N5-C6-C7 -79°; N5-C6-C7-C8 -151°	3.56
5	H13-N1-C2-C3 -38°; N1-C2-C3-O4 32°; C2-C3-N5-C6 177°; C3-N5-C6-C7 -81°; N5-C6-C7-C8 -152°	4.01

### N[C@H](C(=O)NCC1CC1)c1ccc([N+](=O)[O-])cc1

conformer	shape	energy above the lowest (kJ/mol)
1	H19-N1-C2-C3 -154°; N1-C2-C3-O4 31°; C2-C3-N5-C6 178°; C3-N5-C6-C7 -96°; N5-C6-C7-C8 148°	0.00
2	H19-N1-C2-C3 -160°; N1-C2-C3-O4 -169°; C2-C3-N5-C6 173°; C3-N5-C6-C7 -93°; N5-C6-C7-C8 148°	2.32
3	H19-N1-C2-C3 31°; N1-C2-C3-O4 -31°; C2-C3-N5-C6 168°; C3-N5-C6-C7 -92°; N5-C6-C7-C8 147°	3.11
4	H19-N1-C2-C3 -162°; N1-C2-C3-O4 -168°; C2-C3-N5-C6 174°; C3-N5-C6-C7 159°; N5-C6-C7-C8 80°	3.93
5	H19-N1-C2-C3 151°; N1-C2-C3-O4 -31°; C2-C3-N5-C6 166°; C3-N5-C6-C7 -88°; N5-C6-C7-C8 -83°	4.47

### N[C@H](C(=O)NCC1CC1)c1ccncc1

conformer	shape	energy above the lowest (kJ/mol)
1	H16-N1-C2-C3 -71°; N1-C2-C3-O4 161°; C2-C3-N5-C6 -168°; C3-N5-C6-C7 84°; N5-C6-C7-C8 152°	0.00
2	H16-N1-C2-C3 -71°; N1-C2-C3-O4 158°; C2-C3-N5-C6 -174°; C3-N5-C6-C7 -151°; N5-C6-C7-C8 -149°	1.00
3	H16-N1-C2-C3 -72°; N1-C2-C3-O4 155°; C2-C3-N5-C6 180°; C3-N5-C6-C7 -87°; N5-C6-C7-C8 -152°	1.34
4	H16-N1-C2-C3 -153°; N1-C2-C3-O4 30°; C2-C3-N5-C6 177°; C3-N5-C6-C7 -101°; N5-C6-C7-C8 -150°	3.38
5	H16-N1-C2-C3 -36°; N1-C2-C3-O4 35°; C2-C3-N5-C6 -180°; C3-N5-C6-C7 -141°; N5-C6-C7-C8 -79°	3.51